Proton affinities of CC(C)(O)Cc1ccccc1, computed (gas phase, 298.15 K, machine-learned potential, ±0.02 eV)

| ion formed | atom | proton affinity (eV) |
| --- | --- | --- |
| CC(C)([OH2+])Cc1ccccc1 | O | 8.667 |